A relaxed molecule, calculated positions (Å). Atoms in no particular order

atom,x (Å),y (Å),z (Å)
H1,2.067,2.662,-2.178
C2,-1.463,-2.281,0.071
C3,1.392,0.761,-1.471
C4,0.625,0.114,-0.515
N5,-0.186,-1.892,0.270
O6,0.613,-1.281,-0.640
C7,-0.060,0.803,0.470
H8,1.915,0.180,-2.217
C9,0.031,2.193,0.484
N10,-0.717,-2.774,2.108
H11,0.856,3.944,-0.437
N12,0.269,-2.181,1.486
H13,-2.708,-3.315,1.583
C14,1.472,2.146,-1.438
C15,0.790,2.866,-0.462
H16,-0.495,2.744,1.251
C17,-1.789,-2.853,1.273
H18,-0.636,0.283,1.221
H19,-1.971,-2.122,-0.860

Bonds of each atom but hydrogen, with their lengths:
C2: N5 1.350, C17 1.370, H19 1.072
C3: C4 1.386, H8 1.081, C14 1.388
C4: C3 1.386, O6 1.401, C7 1.384
N5: C2 1.350, O6 1.356, N12 1.330
O6: C4 1.401, N5 1.356
C7: C4 1.384, C9 1.393, H18 1.080
C9: C7 1.393, C15 1.387, H16 1.081
N10: N12 1.308, C17 1.361
N12: N5 1.330, N10 1.308
C14: H1 1.081, C3 1.388, C15 1.391
C15: C9 1.387, H11 1.080, C14 1.391
C17: C2 1.370, N10 1.361, H13 1.074

Aromatic bonds: C2:N5, C2:C17, C3:C4, C3:C14, C4:C7, N5:N12, C7:C9, C9:C15, N10:N12, N10:C17, C14:C15

SMILES: c1ccc(On2ccnn2)cc1

Atoms in the order of the SMILES: C15, C14, C3, C4, O6, N5, C2, C17, N10, N12, C7, C9